## Computed bonds broken and formed (isolated molecules, 298.15 K, bond dissociation enthalpies in kJ/mol, ±2 kJ/mol)

CCCOC(=O)CC(C)(C)C + [H][H] (hydrogen) → CC(C)(C)CC=O + CCCO (1-propanol): ΔH 45.8 kJ/mol
  broken: C-O in CCCOC(=O)CC(C)(C)C 416.8, H-H in [H][H] (hydrogen) 435.4
  formed: C-H in CC(C)(C)CC=O 368.8, O-H in CCCO (1-propanol) 437.6

C#CC(C)N + Br (hydrogen bromide) → CBr (bromomethane) + C#CCN (aminomethylacetylene): ΔH 32.5 kJ/mol
  broken: C-C in C#CC(C)N 303.6, Br-H in Br (hydrogen bromide) 364.7
  formed: C-Br in CBr (bromomethane) 293.5, C-H in C#CCN (aminomethylacetylene) 342.3